**Geometry and vibrations (computed, isolated molecules, Å, at the energy minimum)**

CS[C@@]12CCCC[C@@H]1C[C@@](F)(Cl)C2, C10H16ClFS:

29
CS[C@@]12CCCC[C@@H]1C[C@@](F)(Cl)C2
C 0.9162 1.5617 2.7565
S 1.6365 0.9275 1.2325
C 0.2406 -0.0034 0.5276
C -0.9094 0.9174 0.1018
C -0.5564 1.7902 -1.0963
C -0.1357 0.9320 -2.2843
C 1.0465 0.0392 -1.9188
C 0.7820 -0.8068 -0.6768
C -0.2578 -1.9199 -0.8654
C -0.8446 -2.1689 0.5276
F -2.2139 -2.0279 0.4868
Cl -0.5357 -3.8235 1.1193
C -0.2384 -1.1214 1.4611
H 0.6190 0.7532 3.4205
H 1.6977 2.1429 3.2406
H 0.0695 2.2155 2.5610
H -1.2158 1.5294 0.9518
H -1.7754 0.2986 -0.1493
H 0.2584 2.4660 -0.8279
H -1.4161 2.4068 -1.3613
H 0.1338 1.5636 -3.1315
H -0.9840 0.3234 -2.6088
H 1.3069 -0.6152 -2.7534
H 1.9181 0.6700 -1.7290
H 1.7191 -1.2721 -0.3576
H -1.0777 -1.5953 -1.5048
H 0.1705 -2.8208 -1.2951
H 0.6197 -1.5540 1.9721
H -0.9734 -0.8082 2.2011

Vibrational wavenumbers, cm⁻¹: 43, 54, 113, 148, 155, 180, 205, 254, 273, 282, 311, 354, 390, 402, 419, 455, 483, 499, 536, 610, 654, 741, 771, 801, 837, 854, 864, 880, 921, 946, 966, 975, 982, 1024, 1040, 1053, 1069, 1092, 1106, 1140, 1152, 1175, 1205, 1205, 1249, 1275, 1297, 1302, 1309, 1330, 1356, 1359, 1370, 1378, 1391, 1395, 1404, 1472, 1481, 1486, 1487, 1491, 1496, 1500, 1512, 3024, 3027, 3036, 3037, 3040, 3046, 3072, 3074, 3077, 3080, 3082, 3091, 3131, 3136, 3142, 3143
Zero-point energy: 154.7 kcal/mol
Entropy at 298.15 K (vibrations below 60 cm^-1 counted as 60): 471.0 J/(mol K)
Rotational constants (GHz): 0.866, 0.488, 0.395

CS[C@@]12CCCC[C@H]1C[C@@](F)(Cl)C2, C10H16ClFS:

29
CS[C@@]12CCCC[C@H]1C[C@@](F)(Cl)C2
C -1.1420 -0.3722 2.7745
S 0.1580 -0.8624 1.6319
C -0.4239 -0.0591 0.0839
C -0.5851 1.4461 0.2556
C 0.7607 2.1080 0.5547
C 1.8214 1.7673 -0.4945
C 1.9805 0.2586 -0.7066
C 0.6186 -0.3320 -1.0162
C 0.4669 -1.8257 -1.2779
C -1.0527 -1.9963 -1.2571
F -1.5249 -1.9276 -2.5510
Cl -1.5536 -3.5805 -0.6240
C -1.6403 -0.8166 -0.4585
H -0.9875 -0.9581 3.6773
H -2.1287 -0.6028 2.3774
H -1.0804 0.6843 3.0248
H -0.9882 1.8397 -0.6837
H -1.3136 1.6836 1.0323
H 1.1072 1.7791 1.5361
H 0.6291 3.1896 0.6056
H 1.5366 2.2228 -1.4479
H 2.7762 2.2091 -0.2080
H 2.4004 -0.2078 0.1867
H 2.6709 0.0663 -1.5298
H 0.2305 0.1910 -1.9007
H 0.9180 -2.4126 -0.4810
H 0.8629 -2.1580 -2.2350
H -2.3406 -1.1463 0.3032
H -2.1764 -0.1878 -1.1721

Vibrational wavenumbers, cm⁻¹: 40, 67, 125, 142, 185, 194, 222, 237, 277, 291, 315, 351, 387, 419, 430, 464, 484, 513, 527, 587, 634, 738, 747, 795, 841, 851, 858, 884, 936, 955, 963, 974, 983, 1010, 1048, 1080, 1088, 1102, 1111, 1136, 1152, 1177, 1192, 1220, 1236, 1258, 1291, 1294, 1303, 1333, 1355, 1357, 1364, 1374, 1381, 1391, 1417, 1472, 1476, 1484, 1487, 1490, 1493, 1500, 1507, 2984, 3015, 3019, 3040, 3042, 3045, 3057, 3077, 3080, 3085, 3086, 3092, 3130, 3139, 3142, 3144
Zero-point energy: 154.6 kcal/mol
Entropy at 298.15 K (vibrations below 60 cm^-1 counted as 60): 466.4 J/(mol K)
Rotational constants (GHz): 0.964, 0.494, 0.402

CS[C@@]12CCCC[C@H]1C[C@](F)(Cl)C2, C10H16ClFS:

29
CS[C@@]12CCCC[C@H]1C[C@](F)(Cl)C2
C 2.0940 0.2350 2.2237
S 1.5942 -0.5962 0.7077
C -0.0162 0.2137 0.3542
C 0.1891 1.6193 -0.2011
C 0.9028 1.5775 -1.5542
C 0.2150 0.6495 -2.5581
C -0.0055 -0.7593 -1.9997
C -0.7596 -0.6400 -0.6899
C -1.1619 -1.8939 0.0782
C -1.4995 -1.3499 1.4731
F -0.9219 -2.1191 2.4476
Cl -3.2622 -1.3889 1.7858
C -0.9706 0.0909 1.5429
H 2.0700 1.3171 2.1128
H 1.4879 -0.0711 3.0726
H 3.1222 -0.0716 2.4019
H 0.7458 2.2430 0.5011
H -0.7990 2.0780 -0.3190
H 1.9284 1.2400 -1.3993
H 0.9557 2.5870 -1.9644
H -0.7588 1.0698 -2.8279
H 0.8028 0.6036 -3.4756
H -0.5719 -1.3632 -2.7109
H 0.9523 -1.2609 -1.8411
H -1.6813 -0.0798 -0.8987
H -1.9988 -2.4261 -0.3648
H -0.3200 -2.5753 0.1880
H -1.7973 0.7856 1.3950
H -0.5360 0.2853 2.5202

Vibrational wavenumbers, cm⁻¹: 19, 61, 128, 146, 174, 206, 215, 236, 279, 293, 302, 360, 395, 417, 439, 462, 475, 513, 533, 593, 613, 726, 746, 787, 836, 853, 862, 885, 934, 951, 965, 974, 982, 1011, 1062, 1082, 1094, 1108, 1113, 1128, 1151, 1174, 1193, 1222, 1244, 1256, 1293, 1298, 1304, 1333, 1353, 1356, 1364, 1374, 1381, 1391, 1415, 1469, 1482, 1484, 1489, 1491, 1495, 1498, 1506, 2979, 3009, 3018, 3035, 3046, 3046, 3068, 3072, 3077, 3082, 3083, 3095, 3135, 3137, 3143, 3145
Zero-point energy: 154.6 kcal/mol
Entropy at 298.15 K (vibrations below 60 cm^-1 counted as 60): 467.4 J/(mol K)
Rotational constants (GHz): 0.927, 0.494, 0.398

CN(C)CC(=C=O)c1ccc([N+](=O)[O-])cc1, C11H12N2O3:

28
CN(C)CC(=C=O)c1ccc([N+](=O)[O-])cc1
C -1.5704 2.7769 1.5431
N -0.7091 2.0849 0.5998
C -0.2190 3.0117 -0.4048
C 0.3867 1.4522 1.3186
C 1.2181 0.5412 0.4491
C 2.4601 0.9198 0.1926
O 3.5464 1.2638 -0.0241
C 0.7183 -0.7303 -0.0851
C 1.5736 -1.6431 -0.7205
C 1.0973 -2.8460 -1.2093
C -0.2502 -3.1413 -1.0543
N -0.7622 -4.4119 -1.5684
O 0.0307 -5.1620 -2.1207
O -1.9523 -4.6488 -1.4163
C -1.1232 -2.2639 -0.4336
C -0.6366 -1.0562 0.0459
H -1.9633 2.0703 2.2729
H -1.0392 3.5751 2.0844
H -2.4072 3.2234 1.0100
H 0.3735 3.8271 0.0400
H -1.0642 3.4490 -0.9320
H 0.4014 2.4861 -1.1272
H 1.0414 2.2037 1.7903
H -0.0451 0.8565 2.1262
H 2.6268 -1.4153 -0.8280
H 1.7466 -3.5539 -1.6993
H -2.1658 -2.5250 -0.3426
H -1.3134 -0.3440 0.4930

Vibrational wavenumbers, cm⁻¹: 27, 46, 59, 64, 70, 97, 131, 189, 224, 254, 263, 294, 310, 365, 373, 396, 417, 426, 483, 502, 533, 550, 582, 640, 698, 705, 763, 768, 841, 859, 869, 874, 967, 982, 993, 1032, 1044, 1067, 1077, 1123, 1130, 1136, 1179, 1210, 1214, 1274, 1303, 1308, 1326, 1346, 1382, 1390, 1410, 1442, 1456, 1473, 1491, 1494, 1505, 1508, 1518, 1541, 1577, 1644, 1648, 2169, 2928, 2938, 2946, 3054, 3078, 3089, 3127, 3136, 3172, 3214, 3233, 3234
Zero-point energy: 137.5 kcal/mol
Entropy at 298.15 K (vibrations below 60 cm^-1 counted as 60): 522.8 J/(mol K)
Rotational constants (GHz): 0.976, 0.267, 0.220

CC(=O)[C@@H]1CCC[C@@H](NC(=O)c2cnnc3c(NO)cccc23)C1, C17H20N4O3:

44
CC(=O)[C@@H]1CCC[C@@H](NC(=O)c2cnnc3c(NO)cccc23)C1
C 2.1786 5.1405 -1.4326
C 1.3821 3.9851 -0.8790
O 0.2303 3.8061 -1.2107
C 2.0721 3.0775 0.1334
C 3.4790 2.6577 -0.3101
C 3.4237 1.6704 -1.4708
C 2.5970 0.4452 -1.0971
C 1.1874 0.8621 -0.6895
N 0.3740 -0.2801 -0.3049
C -0.1411 -1.1303 -1.2225
O 0.0382 -1.0101 -2.4228
C -0.9306 -2.2804 -0.6672
C -0.6541 -3.5323 -1.1687
N -1.2302 -4.6750 -0.7334
N -2.1492 -4.6066 0.1899
C -2.5263 -3.4067 0.6933
C -3.5718 -3.4364 1.6716
N -4.1827 -4.6620 1.9073
O -4.7230 -4.7520 3.2124
C -3.9650 -2.2637 2.2678
C -3.3790 -1.0418 1.8729
C -2.3976 -0.9746 0.9181
C -1.9346 -2.1745 0.3188
C 1.2167 1.8574 0.4640
H 1.5008 5.8552 -1.8883
H 2.7761 5.6210 -0.6586
H 2.8674 4.7713 -2.1939
H 2.1707 3.6965 1.0327
H 4.0771 3.5311 -0.5695
H 3.9748 2.1797 0.5386
H 2.9779 2.1500 -2.3481
H 4.4327 1.3721 -1.7558
H 3.0684 -0.0755 -0.2573
H 2.5337 -0.2532 -1.9305
H 0.6966 1.3206 -1.5488
H 0.2594 -0.4945 0.6709
H 0.0808 -3.6562 -1.9508
H -3.5432 -5.4323 1.7560
H -5.6462 -4.9621 3.0521
H -4.7319 -2.2821 3.0258
H -3.7334 -0.1290 2.3314
H -1.9979 -0.0225 0.6043
H 0.2007 2.1694 0.7045
H 1.6421 1.3650 1.3451

Vibrational wavenumbers, cm⁻¹: 15, 25, 32, 49, 65, 76, 109, 123, 131, 138, 172, 177, 184, 219, 223, 248, 282, 298, 312, 339, 354, 357, 366, 399, 420, 436, 452, 474, 482, 494, 507, 534, 557, 563, 576, 633, 657, 688, 702, 739, 757, 778, 785, 804, 822, 836, 844, 870, 886, 902, 904, 922, 936, 951, 969, 979, 984, 996, 1023, 1049, 1062, 1075, 1081, 1114, 1122, 1126, 1143, 1160, 1168, 1172, 1210, 1217, 1218, 1241, 1263, 1284, 1294, 1305, 1322, 1332, 1343, 1363, 1368, 1378, 1387, 1393, 1401, 1406, 1406, 1419, 1424, 1455, 1472, 1480, 1486, 1493, 1494, 1498, 1510, 1537, 1557, 1574, 1628, 1664, 1730, 1765, 3007, 3014, 3018, 3023, 3038, 3044, 3080, 3086, 3091, 3097, 3105, 3115, 3163, 3190, 3211, 3216, 3227, 3532, 3624, 3819
Zero-point energy: 225.6 kcal/mol
Entropy at 298.15 K (vibrations below 60 cm^-1 counted as 60): 639.0 J/(mol K)
Rotational constants (GHz): 0.560, 0.101, 0.092

CC(=O)[C@@H]1CCC[C@H](NC(=O)c2cnnc3c(NO)cccc23)C1, C17H20N4O3:

44
CC(=O)[C@@H]1CCC[C@H](NC(=O)c2cnnc3c(NO)cccc23)C1
C 5.2400 2.8584 0.3721
C 4.1191 1.9188 -0.0031
O 4.0069 1.4957 -1.1328
C 3.1649 1.5040 1.1025
C 3.9125 0.7130 2.1851
C 2.9623 0.2785 3.2961
C 1.7855 -0.5190 2.7461
C 1.0498 0.2771 1.6789
N -0.0637 -0.5022 1.1637
C -1.1440 0.0937 0.6004
O -1.2954 1.3036 0.5614
C -2.1620 -0.8596 0.0496
C -2.5258 -1.9832 0.7567
N -3.4507 -2.8834 0.3460
N -4.0217 -2.7142 -0.8118
C -3.7144 -1.6383 -1.5793
C -4.3915 -1.5463 -2.8361
N -5.1839 -2.6274 -3.2138
O -6.2361 -2.2421 -4.0806
C -4.1782 -0.4457 -3.6279
C -3.2744 0.5585 -3.2160
C -2.5823 0.4842 -2.0350
C -2.7991 -0.6299 -1.1893
C 1.9945 0.6982 0.5578
H 5.6280 3.3324 -0.5241
H 6.0434 2.2877 0.8397
H 4.9095 3.6093 1.0882
H 2.7892 2.4255 1.5640
H 4.3628 -0.1709 1.7225
H 4.7250 1.3081 2.6030
H 2.5840 1.1659 3.8113
H 3.5001 -0.3132 4.0373
H 1.0958 -0.7904 3.5461
H 2.1557 -1.4502 2.3024
H 0.6112 1.1707 2.1271
H 0.0732 -1.4861 1.0051
H -2.0997 -2.1963 1.7274
H -5.5785 -3.0941 -2.4069
H -6.0964 -2.7975 -4.8515
H -4.7081 -0.3529 -4.5628
H -3.1273 1.4135 -3.8613
H -1.9047 1.2636 -1.7263
H 1.4472 1.2760 -0.1858
H 2.3773 -0.1934 0.0539

Vibrational wavenumbers, cm⁻¹: 15, 20, 31, 41, 58, 74, 100, 109, 118, 142, 149, 177, 182, 190, 218, 233, 268, 274, 309, 331, 346, 348, 361, 389, 433, 446, 460, 469, 490, 493, 502, 528, 559, 564, 581, 623, 632, 663, 696, 738, 780, 782, 790, 813, 834, 846, 852, 878, 882, 908, 912, 936, 941, 944, 955, 985, 988, 999, 1023, 1048, 1067, 1074, 1093, 1111, 1125, 1128, 1152, 1167, 1170, 1175, 1204, 1215, 1240, 1255, 1275, 1290, 1300, 1304, 1306, 1325, 1327, 1345, 1373, 1386, 1386, 1391, 1399, 1404, 1407, 1416, 1421, 1456, 1476, 1484, 1487, 1492, 1495, 1495, 1508, 1535, 1561, 1571, 1626, 1665, 1730, 1768, 3002, 3007, 3021, 3029, 3038, 3045, 3062, 3083, 3084, 3088, 3106, 3118, 3161, 3191, 3193, 3225, 3235, 3534, 3622, 3820
Zero-point energy: 225.4 kcal/mol
Entropy at 298.15 K (vibrations below 60 cm^-1 counted as 60): 647.0 J/(mol K)
Rotational constants (GHz): 0.542, 0.095, 0.085